Tautomeric equilibria, computed (isolated molecules, 298.15 K, machine-learned potential, ±0.5 kcal/mol)

| tautomer A | tautomer B | ΔH (A to B) (kcal/mol) | ΔG (A to B) (kcal/mol) | B at equilibrium (%) |
| --- | --- | --- | --- | --- |
| C=CC(N=CC)c1ccco1 | C=CNC(C=C)c1ccco1 | 5.1 | 5.8 | <1 |